Electron affinities of radicals, calculated (gas phase, 298.15 K, machine-learned potential, ±2 kJ/mol)

| radical | anion | electron affinity (kJ/mol) |
| --- | --- | --- |
| CC(C)(C)C1NC1C[NH] | CC(C)(C)C1NC1C[NH-] | 115 |
| CC(C)(C)C1[N]C1CN | CC(C)(C)C1[N-]C1CN | 120 |
| C#CCOC(=O)N[CH]C#N | C#CCOC(=O)N[CH-]C#N | 155 |
| [C]#CCOC(=O)NCC#N | [C-]#CCOC(=O)NCC#N | 335 |
| C#CCOC(=O)[N]CC#N | C#CCOC(=O)[N-]CC#N | 339 |